## Calculated conformers of COC(CO)(OC)[N+](=O)[O-] (isolated molecules, atoms numbered as in the SMILES, hydrogens last, ±0.4 kJ/mol)

| conformer | shape | relative energy (kJ/mol) |
| --- | --- | --- |
| 1 | C1-O2-C3-C4 172°; O2-C3-C4-O5 162°; C3-C4-O5-H16 -77°; O2-C3-O6-C7 174°; O2-C3-N8-O9 94°; hydrogen bond O5-H···O10 2.19 Å | 0.0 |
| 2 | C1-O2-C3-C4 178°; O2-C3-C4-O5 -69°; C3-C4-O5-H16 58°; O2-C3-O6-C7 161°; O2-C3-N8-O9 128° | 3.6 |
| 3 | C1-O2-C3-C4 174°; O2-C3-C4-O5 -73°; C3-C4-O5-H16 60°; O2-C3-O6-C7 168°; O2-C3-N8-O9 108° | 3.6 |
| 4 | C1-O2-C3-C4 -170°; O2-C3-C4-O5 49°; C3-C4-O5-H16 -56°; O2-C3-O6-C7 -75°; O2-C3-N8-O9 -2° | 9.3 |
| 5 | C1-O2-C3-C4 174°; O2-C3-C4-O5 -179°; C3-C4-O5-H16 -41°; O2-C3-O6-C7 -58°; O2-C3-N8-O9 50° | 10.6 |